## Conformers, computed (gas phase, atoms numbered as in the SMILES, hydrogens last, ±0.1 kcal/mol)

### Cl[C@H]1O[C@H]1C1CCC1

{"conformer": "1", "shape": "O3-C4-C5-C6 -90°", "energy_above_the_lowest_kcal_per_mol": 0.00}
{"conformer": "2", "shape": "O3-C4-C5-C6 -83°", "energy_above_the_lowest_kcal_per_mol": 0.41}
{"conformer": "3", "shape": "O3-C4-C5-C6 5°", "energy_above_the_lowest_kcal_per_mol": 1.60}
{"conformer": "4", "shape": "O3-C4-C5-C6 131°", "energy_above_the_lowest_kcal_per_mol": 2.86}
{"conformer": "5", "shape": "O3-C4-C5-C6 152°", "energy_above_the_lowest_kcal_per_mol": 4.03}

### ClC[C@H]1O[C@@H]1C1CCC1

{"conformer": "1", "shape": "Cl1-C2-C3-O4 -162°; O4-C5-C6-C7 -40°", "energy_above_the_lowest_kcal_per_mol": 0.00}
{"conformer": "2", "shape": "Cl1-C2-C3-O4 82°; O4-C5-C6-C7 65°", "energy_above_the_lowest_kcal_per_mol": 0.56}
{"conformer": "3", "shape": "Cl1-C2-C3-O4 -162°; O4-C5-C6-C7 -28°", "energy_above_the_lowest_kcal_per_mol": 1.13}
{"conformer": "4", "shape": "Cl1-C2-C3-O4 -161°; O4-C5-C6-C7 -43°", "energy_above_the_lowest_kcal_per_mol": 1.34}